Computed enthalpies of homolysis (isolated molecules, 298.15 K, from a machine-learned potential, ±0.5 kcal/mol):

C=CCSC=CC(N)=O:

bond	radicals formed	enthalpy of homolysis (kcal/mol)
C-H	[CH]=CCSC=CC(N)=O + [H] (hydrogen atom)	111.6
C-H	C=CCSC=[C]C(N)=O + [H] (hydrogen atom)	111.2
N-H	C=CCSC=CC([NH])=O + [H] (hydrogen atom)	110.9
C-H	C=[C]CSC=CC(N)=O + [H] (hydrogen atom)	108.0
C-H	C=CCS[C]=CC(N)=O + [H] (hydrogen atom)	105.0
C-C	[CH]=CSCC=C + N[C]=O	100.9
C-N	C=CCSC=C[C]=O + [NH2] (amino radical)	97.5
C-C	[CH]=C (vinyl radical) + [CH2]SC=CC(N)=O	94.4
C-S	C=CC[S] + [CH]=CC(N)=O	88.5
C-H	C=C[CH]SC=CC(N)=O + [H] (hydrogen atom)	82.7
C-S	[CH2]C=C (allyl radical) + NC(=O)C=C[S]	55.0

CC(=O)OCSCBr:

bond	radicals formed	enthalpy of homolysis (kcal/mol)
C-H	[CH2]C(=O)OCSCBr + [H] (hydrogen atom)	99.5
C-O	C[C]=O (acetyl radical) + [O]CSCBr	98.1
C-H	CC(=O)O[CH]SCBr + [H] (hydrogen atom)	95.6
C-H	CC(=O)OCS[CH]Br + [H] (hydrogen atom)	95.4
C-C	[CH3] (methyl radical) + O=[C]OCSCBr	94.8
C-O	CC([O])=O + [CH2]SCBr	81.8
C-S	[CH2]OC(C)=O + [S]CBr	74.4
C-S	CC(=O)OC[S] + [CH2]Br	72.7
C-Br	[CH2]SCOC(C)=O + [Br] (bromine atom)	63.4

CS(=O)(=O)CC=S:

bond	radicals formed	enthalpy of homolysis (kcal/mol)
C-H	[CH2]S(=O)(=O)CC=S + [H] (hydrogen atom)	104.8
C-H	CS(=O)(=O)C[C]=S + [H] (hydrogen atom)	92.4
C-C	[CH2]S(C)(=O)=O + [CH]=S	86.5
C-H	CS(=O)(=O)[CH]C=S + [H] (hydrogen atom)	84.4
C-S	[CH3] (methyl radical) + O=[S](=O)CC=S	73.2
C-S	C[S](=O)=O + [CH2]C=S	50.8

CC#Cc1nnc[nH]1:

bond	radicals formed	enthalpy of homolysis (kcal/mol)
C-C	[C]#CC + [c]1nnc[nH]1	144.8
C-C	[CH3] (methyl radical) + [C]#Cc1nnc[nH]1	125.3
C-H	CC#Cc1nn[c][nH]1 + [H] (hydrogen atom)	118.3
N-H	CC#CC1=NN=C[N]1 + [H] (hydrogen atom)	97.8
C-H	[CH2]C#Cc1nnc[nH]1 + [H] (hydrogen atom)	89.4